Calculated enthalpies of homolysis (isolated molecules, 298.15 K, ±2 kJ/mol)

**CC(C)CC(=O)C=CCC(C)(C)C**

| bond | radicals formed | enthalpy of homolysis (kJ/mol) |
| --- | --- | --- |
| C-C | [CH2]C=CC(=O)CC(C)C + C[C](C)C | 292 |
| C-H | CC(C)CC(=O)C=C[CH]C(C)(C)C + [H] | 343 |
| C-C | C[CH]C + [CH2]C(=O)C=CCC(C)(C)C | 344 |
| C-C | [CH2]C(C)C + CC(C)(C)CC=C[C]=O | 349 |
| C-C | C[C](C)CC=CC(=O)CC(C)C + [CH3] | 366 |
| C-C | [CH3] + C[CH]CC(=O)C=CCC(C)(C)C | 370 |
| C-H | CC(C)[CH]C(=O)C=CCC(C)(C)C + [H] | 383 |
| C-H | C[C](C)CC(=O)C=CCC(C)(C)C + [H] | 404 |
| C-C | CC(C)C[C]=O + [CH]=CCC(C)(C)C | 405 |
| C-C | [CH]=CC(=O)CC(C)C + [CH2]C(C)(C)C | 426 |
| C-H | [CH2]C(C)CC(=O)C=CCC(C)(C)C + [H] | 426 |
| C-H | [CH2]C(C)(C)CC=CC(=O)CC(C)C + [H] | 429 |
| C-H | CC(C)CC(=O)C=[C]CC(C)(C)C + [H] | 448 |
| C-H | CC(C)CC(=O)[C]=CCC(C)(C)C + [H] | 456 |

**CC(C)CC(=O)C=CCC(F)(F)F**

| bond | radicals formed | enthalpy of homolysis (kJ/mol) |
| --- | --- | --- |
| C-C | C[CH]C + [CH2]C(=O)C=CCC(F)(F)F | 344 |
| C-C | [CH2]C=CC(=O)CC(C)C + F[C](F)F | 346 |
| C-C | [CH2]C(C)C + O=[C]C=CCC(F)(F)F | 353 |
| C-H | CC(C)CC(=O)C=C[CH]C(F)(F)F + [H] | 362 |
| C-C | [CH3] + C[CH]CC(=O)C=CCC(F)(F)F | 370 |
| C-H | CC(C)[CH]C(=O)C=CCC(F)(F)F + [H] | 382 |
| C-C | CC(C)C[C]=O + [CH]=CCC(F)(F)F | 401 |
| C-H | C[C](C)CC(=O)C=CCC(F)(F)F + [H] | 405 |
| C-H | [CH2]C(C)CC(=O)C=CCC(F)(F)F + [H] | 426 |
| C-C | [CH]=CC(=O)CC(C)C + [CH2]C(F)(F)F | 431 |
| C-H | CC(C)CC(=O)C=[C]CC(F)(F)F + [H] | 456 |
| C-H | CC(C)CC(=O)[C]=CCC(F)(F)F + [H] | 458 |
| C-F | CC(C)CC(=O)C=CC[C](F)F + [F] | 534 |

**CC(C)CC(=O)C=CCC=O**

| bond | radicals formed | enthalpy of homolysis (kJ/mol) |
| --- | --- | --- |
| C-C | [CH2]C=CC(=O)CC(C)C + [CH]=O | 274 |
| C-H | CC(C)CC(=O)C=C[CH]C=O + [H] | 336 |
| C-C | C[CH]C + [CH2]C(=O)C=CCC=O | 346 |
| C-C | [CH2]C(C)C + O=[C]C=CCC=O | 352 |
| C-C | [CH3] + C[CH]CC(=O)C=CCC=O | 370 |
| C-H | CC(C)CC(=O)C=CC[C]=O + [H] | 374 |
| C-H | CC(C)[CH]C(=O)C=CCC=O + [H] | 383 |
| C-C | [CH]=CC(=O)CC(C)C + [CH2]C=O | 391 |
| C-C | CC(C)C[C]=O + [CH]=CCC=O | 402 |
| C-H | C[C](C)CC(=O)C=CCC=O + [H] | 405 |
| C-H | [CH2]C(C)CC(=O)C=CCC=O + [H] | 426 |
| C-H | CC(C)CC(=O)C=[C]CC=O + [H] | 452 |
| C-H | CC(C)CC(=O)[C]=CCC=O + [H] | 462 |